# Computed bonds broken and formed (isolated molecules, 298.15 K, bond dissociation enthalpies in kJ/mol, machine-learned potential, ±2 kJ/mol)

Fc1cscc1C(F)(F)F + ClCl -> Fc1c(C(F)(F)F)csc1Cl + Cl; broken C-H in Fc1cscc1C(F)(F)F 505, Cl-Cl in ClCl 242; formed C-Cl in Fc1c(C(F)(F)F)csc1Cl 412, H-Cl in Cl 431; ΔH 747 - 843 = -96 kJ/mol

Fc1cscc1C1CC1 + [H][H] -> C1CC1 + Fc1ccsc1; broken C-C in Fc1cscc1C1CC1 489, H-H in [H][H] 435; formed C-H in C1CC1 455, C-H in Fc1ccsc1 490; ΔH 924 - 945 = -21 kJ/mol

Fc1cscc1Cc1ccccc1 + C -> CCc1cscc1F + c1ccccc1; broken C-C in Fc1cscc1Cc1ccccc1 383, C-H in C 438; formed C-C in CCc1cscc1F 327, C-H in c1ccccc1 471; ΔH 821 - 798 = 23 kJ/mol

Fc1cscc1Cl + Cl -> Fc1c(Cl)csc1Cl + [H][H]; broken C-H in Fc1cscc1Cl 503, Cl-H in Cl 431; formed C-Cl in Fc1c(Cl)csc1Cl 411, H-H in [H][H] 435; ΔH 934 - 846 = 88 kJ/mol